## Computed reaction enthalpies from bond strengths (gas phase, 298.15 K, bond dissociation enthalpies in kJ/mol, from a machine-learned potential, ±1.9 kJ/mol)

C=C(O)C[N+](=O)[O-] + F (hydrogen fluoride) → O=[N+]([O-])CF + C=CO (vinyl alcohol): ΔH 79.9 kJ/mol
  broken: C-C in C=C(O)C[N+](=O)[O-] 422.3, F-H in F (hydrogen fluoride) 570.3
  formed: C-F in O=[N+]([O-])CF 455.2, C-H in C=CO (vinyl alcohol) 457.5